Computed enthalpies of isomers of C18H28N2O3S (isolated molecules, 298.15 K, machine-learned potential, ±0.3 kcal/mol)

isomer: enthalpy above the lowest of these (kcal/mol)
N#C[C@H]1C[C@H]2CCCC[C@@H]2[C@H]1C[C@H]1[C@@H](CCO)CO[C@@]1(N)SC=O: 0.0
N#C[C@H]1C[C@H]2CCCC[C@H]2[C@@H]1C[C@H]1[C@H](CCO)CO[C@@]1(N)SC=O: 0.3
N#C[C@H]1C[C@H]2CCCC[C@@H]2[C@@H]1C[C@H]1[C@@H](CCO)CO[C@]1(N)SC=O: 2.0
N#C[C@H]1C[C@H]2CCCC[C@@H]2[C@@H]1C[C@H]1[C@H](CCO)CO[C@]1(N)SC=O: 4.2